**Reaction enthalpies from bond strengths, computed (isolated molecules, 298.15 K, bond dissociation enthalpies in kJ/mol, ±2 kJ/mol)**

O=CCC=NC[N+](=O)[O-] + CCl → CCC=NC[N+](=O)[O-] + O=CCl; broken C-C in O=CCC=NC[N+](=O)[O-] 301, C-Cl in CCl 350; formed C-C in CCC=NC[N+](=O)[O-] 335, C-Cl in O=CCl 347; ΔH 651 - 682 = -31 kJ/mol

O=CCN=CCBr + F → O=CCN=CCF + Br; broken C-Br in O=CCN=CCBr 244, F-H in F 570; formed C-F in O=CCN=CCF 413, Br-H in Br 365; ΔH 814 - 778 = 36 kJ/mol

O=CCN=CCF + [H][H] → C=O + CN=CCF; broken C-C in O=CCN=CCF 292, H-H in [H][H] 435; formed C-H in C=O 368, C-H in CN=CCF 371; ΔH 727 - 739 = -12 kJ/mol

O=CCN=CC[N+](=O)[O-] + BrBr → O=[N+]([O-])CC=NCBr + O=CBr; broken C-C in O=CCN=CC[N+](=O)[O-] 290, Br-Br in BrBr 192; formed C-Br in O=[N+]([O-])CC=NCBr 236, C-Br in O=CBr 283; ΔH 482 - 519 = -37 kJ/mol

O=[N+]([O-])CC=NCF + OO → O=[N+]([O-])CC=NO + OCF; broken N-C in O=[N+]([O-])CC=NCF 345, O-O in OO 210; formed N-O in O=[N+]([O-])CC=NO 266, C-O in OCF 432; ΔH 555 - 698 = -143 kJ/mol

OCC=NCC1CC1 + C → CC1CC1 + CN=CCO; broken C-C in OCC=NCC1CC1 369, C-H in C 438; formed C-C in CC1CC1 412, C-H in CN=CCO 376; ΔH 807 - 788 = 19 kJ/mol

OCCC=NCF + CCl → CC(O)CC=NCF + Cl; broken C-H in OCCC=NCF 397, C-Cl in CCl 350; formed C-C in CC(O)CC=NCF 357, H-Cl in Cl 431; ΔH 747 - 788 = -41 kJ/mol